**Calculated enthalpies of isomers of C14H13ClO2 (gas phase, 298.15 K, ±0.012 eV)**

isomer: ΔH relative to the lowest isomer listed (eV)
COC(=O)/C=C/C=C/C=C/c1ccc(Cl)cc1: 0.000
COC(=O)/C=C/C=C\C=C\c1ccc(Cl)cc1: 0.062
COC(=O)/C=C/C=C/C=C\c1ccc(Cl)cc1: 0.110
COC(=O)/C=C/C=C\C=C/c1ccc(Cl)cc1: 0.181